**Bond lengths and angles of CC(=O)N1[C@H](C)c2n[nH]cc2C[C@@](N)(C(F)F)S[C@@H]1F, calculated (gas phase, atoms numbered as in the SMILES, hydrogens last)**

bond     length (Å)
C1-C2    1.511
C2=O3    1.214
C2-N4    1.390
N4-C5    1.471
C5-C6    1.524
C5-C7    1.508
C7:N8    1.330
N8:N9    1.342
N9:C10   1.348
C10:C11  1.380
C11-C12  1.491
C12-C13  1.535
C13-N14  1.444
C13-C15  1.522
C15-F16  1.362
C15-F17  1.351
C13-S18  1.840
S18-C19  1.824
C19-F20  1.390
C19-N4   1.414
C11:C7   1.418

angle      value (degrees)
C1-C2-O3   120.8
C1-C2-N4   118.3
O3-C2-N4   120.9
C2-N4-C5   117.0
C2-N4-C19  120.5
C5-N4-C19  122.3
N4-C5-C6   113.3
N4-C5-C7   112.8
C6-C5-C7   112.3
C5-C7-N8   117.5
C5-C7-C11  131.2
N8-C7-C11  111.2
C7-N8-N9   105.0
N8-N9-C10  112.8